**Computed enthalpies of isomers (isolated molecules, 298.15 K)**

**C8H14O2 (±1.9 kJ/mol)**

| isomer | relative enthalpy (kJ/mol) |
| --- | --- |
| O=C(O)CCCCC1CC1 | 0.0 |
| O[C@H]1CCC[C@@H]2COC[C@@H]21 | 8.6 |
| CO[C@H]1CCC[C@@H](C=O)C1 | 29.1 |
| OCC/C=C\C=C\CCO | 107.6 |
| C=C[C@H](CO)OC/C=C/C | 149.0 |
| CO/C(=C/CCO)C1CC1 | 176.8 |

**C6H13NO3 (±0.8 kJ/mol)**

| isomer | relative enthalpy (kJ/mol) |
| --- | --- |
| CO[C@H]1CO[C@@H](O)[C@@H](N)C1 | 0.0 |
| CO[C@H]1CO[C@H](O)[C@H](N)C1 | 5.5 |
| CO[C@H]1CO[C@H](O)[C@@H](N)C1 | 7.3 |
| CO[C@H]1CO[C@@H](O)[C@H](N)C1 | 8.9 |

**C10H12O2 (±0.9 kJ/mol)**

| isomer | relative enthalpy (kJ/mol) |
| --- | --- |
| C=C(C)CO/C=C\c1ccco1 | 0.0 |
| C=C(C)CO/C=C/c1ccco1 | 1.6 |

**C7H13NOS (±1.9 kJ/mol)**

| isomer | relative enthalpy (kJ/mol) |
| --- | --- |
| CCN1C[C@H](SC)CC1=O | 0.0 |
| CC(=O)[C@H]1CCC[C@@H](S)N1 | 33.9 |
| CC(=O)CCC(=S)N(C)C | 57.2 |
| C1CO[C@H]2CSCN[C@@H]2C1 | 62.1 |
| C1NC[C@H]2CSCC[C@@H]2O1 | 66.2 |
| C=CCC(=O)N(C)CSC | 91.7 |
| C=CN1CCO[C@H](SC)C1 | 158.5 |
| CS/C=C\[C@H](C=O)N(C)C | 184.8 |
| SN1CCO[C@H](C2CC2)C1 | 206.5 |
| C=C(C)/C(C[S@](C)=O)=N/C | 206.6 |
| C=C[C@H](N)S/C=C\COC | 223.6 |
| C[S@](=O)[C@H]1N[C@@H]1C1CCC1 | 277.8 |